Bond lengths and angles, computed (isolated molecules, atoms numbered as in the SMILES, hydrogens last)

O=C(N[C@]12CCOC[C@H]1CCN2)[C@@H]1COCC[C@@H]2CS[C@@]21O:

| bond | length (Å) |
| --- | --- |
| O1=C2 | 1.230 |
| C2-N3 | 1.347 |
| N3-C4 | 1.483 |
| C4-C5 | 1.524 |
| C5-C6 | 1.517 |
| C6-O7 | 1.419 |
| O7-C8 | 1.410 |
| C8-C9 | 1.526 |
| C9-C10 | 1.538 |
| C10-C11 | 1.545 |
| C11-N12 | 1.466 |
| C2-C13 | 1.530 |
| C13-C14 | 1.532 |
| C14-O15 | 1.413 |
| O15-C16 | 1.422 |
| C16-C17 | 1.521 |
| C17-C18 | 1.525 |
| C18-C19 | 1.538 |
| C19-S20 | 1.834 |
| S20-C21 | 1.850 |
| C21-O22 | 1.405 |
| C9-C4 | 1.532 |
| C21-C13 | 1.529 |
| N12-C4 | 1.442 |
| C21-C18 | 1.544 |

| angle | value (degrees) |
| --- | --- |
| O1-C2-N3 | 122.4 |
| O1-C2-C13 | 122.0 |
| N3-C2-C13 | 115.6 |
| C2-N3-C4 | 123.6 |
| N3-C4-C5 | 109.7 |
| N3-C4-C9 | 107.1 |
| N3-C4-N12 | 112.6 |
| C5-C4-C9 | 113.5 |
| C5-C4-N12 | 112.4 |
| C9-C4-N12 | 101.3 |
| C4-C5-C6 | 111.1 |
| C5-C6-O7 | 110.6 |
| C6-O7-C8 | 110.1 |
| O7-C8-C9 | 112.6 |

O=C(N[C@]12CCOC[C@H]1OCNC2)OC(=O)c1nnc([N+](=O)[O-])s1:

| bond | length (Å) |
| --- | --- |
| O1=C2 | 1.195 |
| C2-N3 | 1.334 |
| N3-C4 | 1.467 |
| C4-C5 | 1.529 |
| C5-C6 | 1.518 |
| C6-O7 | 1.415 |
| O7-C8 | 1.408 |
| C8-C9 | 1.519 |
| C9-O10 | 1.409 |
| O10-C11 | 1.424 |
| C11-N12 | 1.430 |
| N12-C13 | 1.452 |
| C2-O14 | 1.434 |
| O14-C15 | 1.346 |
| C15=O16 | 1.199 |
| C15-C17 | 1.489 |
| C17:N18 | 1.308 |
| N18:N19 | 1.357 |
| N19:C20 | 1.296 |
| C20-N21 | 1.461 |
| N21=O22 | 1.226 |
| N21-O23 | 1.211 |
| C20:S24 | 1.704 |
| C9-C4 | 1.543 |
| S24:C17 | 1.718 |
| C13-C4 | 1.540 |

| angle | value (degrees) |
| --- | --- |
| O1-C2-N3 | 129.5 |
| O1-C2-O14 | 115.5 |
| N3-C2-O14 | 115.0 |
| C2-N3-C4 | 122.6 |
| N3-C4-C5 | 111.0 |
| N3-C4-C9 | 105.9 |
| N3-C4-C13 | 109.5 |
| C5-C4-C9 | 108.7 |
| C5-C4-C13 | 112.6 |
| C9-C4-C13 | 108.9 |
| C4-C5-C6 | 111.1 |
| C5-C6-O7 | 111.2 |
| C6-O7-C8 | 111.5 |
| O7-C8-C9 | 112.6 |

O=C(N[C@]12CCOC[C@@H]1OCNC2)OC(=O)c1nnc([N+](=O)[O-])s1:

| bond | length (Å) |
| --- | --- |
| O1=C2 | 1.193 |
| C2-N3 | 1.335 |
| N3-C4 | 1.468 |
| C4-C5 | 1.524 |
| C5-C6 | 1.520 |
| C6-O7 | 1.421 |
| O7-C8 | 1.412 |
| C8-C9 | 1.517 |
| C9-O10 | 1.413 |
| O10-C11 | 1.442 |
| C11-N12 | 1.428 |
| N12-C13 | 1.456 |
| C2-O14 | 1.438 |
| O14-C15 | 1.330 |
| C15=O16 | 1.205 |
| C15-C17 | 1.485 |
| C17:N18 | 1.307 |
| N18:N19 | 1.360 |
| N19:C20 | 1.295 |
| C20-N21 | 1.461 |
| N21=O22 | 1.211 |
| N21-O23 | 1.226 |
| C20:S24 | 1.705 |
| C9-C4 | 1.533 |
| S24:C17 | 1.717 |
| C13-C4 | 1.535 |

| angle | value (degrees) |
| --- | --- |
| O1-C2-N3 | 130.0 |
| O1-C2-O14 | 119.8 |
| N3-C2-O14 | 110.1 |
| C2-N3-C4 | 122.6 |
| N3-C4-C5 | 111.2 |
| N3-C4-C9 | 105.7 |
| N3-C4-C13 | 109.4 |
| C5-C4-C9 | 108.6 |
| C5-C4-C13 | 114.5 |
| C9-C4-C13 | 106.9 |
| C4-C5-C6 | 110.4 |
| C5-C6-O7 | 111.5 |
| C6-O7-C8 | 111.8 |
| O7-C8-C9 | 109.6 |

O=C(N[C@]12CCS[C@H]1C2)[C@H]1CCC[C@@H]2CCN[C@H]2C1:

| bond | length (Å) |
| --- | --- |
| O1=C2 | 1.218 |
| C2-N3 | 1.365 |
| N3-C4 | 1.427 |
| C4-C5 | 1.513 |
| C5-C6 | 1.526 |
| C6-S7 | 1.821 |
| S7-C8 | 1.786 |
| C8-C9 | 1.504 |
| C2-C10 | 1.518 |
| C10-C11 | 1.538 |
| C11-C12 | 1.532 |
| C12-C13 | 1.534 |
| C13-C14 | 1.524 |
| C14-C15 | 1.545 |
| C15-C16 | 1.539 |
| C16-N17 | 1.464 |
| N17-C18 | 1.466 |
| C18-C19 | 1.516 |
| C8-C4 | 1.503 |
| C19-C10 | 1.529 |
| C9-C4 | 1.502 |
| C18-C14 | 1.544 |

| angle | value (degrees) |
| --- | --- |
| O1-C2-N3 | 122.2 |
| O1-C2-C10 | 122.4 |
| N3-C2-C10 | 115.4 |
| C2-N3-C4 | 121.5 |
| N3-C4-C5 | 117.6 |
| N3-C4-C8 | 118.7 |
| N3-C4-C9 | 117.5 |
| C5-C4-C8 | 111.2 |
| C5-C4-C9 | 118.8 |
| C8-C4-C9 | 60.0 |
| C4-C5-C6 | 107.8 |
| C5-C6-S7 | 106.7 |
| C6-S7-C8 | 91.5 |
| S7-C8-C9 | 119.1 |

O=C(N[C@]12CCS[C@H]1C2)[C@@H]1CCC[C@@H]2CCN[C@H]2C1:

| bond | length (Å) |
| --- | --- |
| O1=C2 | 1.219 |
| C2-N3 | 1.371 |
| N3-C4 | 1.426 |
| C4-C5 | 1.517 |
| C5-C6 | 1.526 |
| C6-S7 | 1.822 |
| S7-C8 | 1.783 |
| C8-C9 | 1.502 |
| C2-C10 | 1.516 |
| C10-C11 | 1.539 |
| C11-C12 | 1.530 |
| C12-C13 | 1.527 |
| C13-C14 | 1.525 |
| C14-C15 | 1.548 |
| C15-C16 | 1.530 |
| C16-N17 | 1.460 |
| N17-C18 | 1.462 |
| C18-C19 | 1.520 |
| C8-C4 | 1.506 |
| C19-C10 | 1.535 |
| C9-C4 | 1.507 |
| C18-C14 | 1.536 |

| angle | value (degrees) |
| --- | --- |
| O1-C2-N3 | 120.4 |
| O1-C2-C10 | 121.6 |
| N3-C2-C10 | 117.9 |
| C2-N3-C4 | 127.0 |
| N3-C4-C5 | 118.1 |
| N3-C4-C8 | 120.4 |
| N3-C4-C9 | 116.9 |
| C5-C4-C8 | 110.8 |
| C5-C4-C9 | 117.8 |
| C8-C4-C9 | 59.8 |
| C4-C5-C6 | 108.2 |
| C5-C6-S7 | 106.8 |
| C6-S7-C8 | 91.5 |
| S7-C8-C9 | 119.6 |

O=C(N[C@]12CCSCC[C@H]1CCO2)c1nnn[nH]1:

| bond | length (Å) |
| --- | --- |
| O1=C2 | 1.224 |
| C2-N3 | 1.339 |
| N3-C4 | 1.479 |
| C4-C5 | 1.526 |
| C5-C6 | 1.523 |
| C6-S7 | 1.807 |
| S7-C8 | 1.808 |
| C8-C9 | 1.528 |
| C9-C10 | 1.528 |
| C10-C11 | 1.532 |
| C11-C12 | 1.522 |
| C12-O13 | 1.438 |
| C2-C14 | 1.485 |
| C14:N15 | 1.313 |
| N15:N16 | 1.359 |
| N16:N17 | 1.293 |
| N17:N18 | 1.338 |
| C10-C4 | 1.539 |
| N18:C14 | 1.335 |
| O13-C4 | 1.409 |

| angle | value (degrees) |
| --- | --- |
| O1-C2-N3 | 126.8 |
| O1-C2-C14 | 119.6 |
| N3-C2-C14 | 113.7 |
| C2-N3-C4 | 125.0 |
| N3-C4-C5 | 107.6 |
| N3-C4-C10 | 108.1 |
| N3-C4-O13 | 105.6 |
| C5-C4-C10 | 120.7 |
| C5-C4-O13 | 107.9 |
| C10-C4-O13 | 105.9 |
| C4-C5-C6 | 114.9 |
| C5-C6-S7 | 115.2 |
| C6-S7-C8 | 100.6 |
| S7-C8-C9 | 114.5 |